# Computed conformers of CN([C@@H]1C[C@H](S(N)(=O)=O)[C@@H]1COc1ccnnn1)C(F)(F)F (gas phase, atoms numbered as in the SMILES, hydrogens last, machine-learned potential, ±0.1 kcal/mol)

| conformer | shape | relative energy (kcal/mol) |
| --- | --- | --- |
| 1 | C1-N2-C3-C4 177°; C4-C5-S6-N7 -167°; C5-S6-N7-H30 -132°; C5-C10-C11-O12 84°; C10-C11-O12-C13 80° | 0.00 |
| 2 | C1-N2-C3-C4 174°; C4-C5-S6-N7 -172°; C5-S6-N7-H30 -145°; C5-C10-C11-O12 155°; C10-C11-O12-C13 -83°; hydrogen bond N7-H···N18 2.17 Å | 0.11 |
| 3 | C1-N2-C3-C4 179°; C4-C5-S6-N7 -171°; C5-S6-N7-H30 94°; C5-C10-C11-O12 80°; C10-C11-O12-C13 -179° | 1.77 |
| 4 | C1-N2-C3-C4 -177°; C4-C5-S6-N7 -44°; C5-S6-N7-H30 117°; C5-C10-C11-O12 179°; C10-C11-O12-C13 180° | 1.99 |
| 5 | C1-N2-C3-C4 -175°; C4-C5-S6-N7 -166°; C5-S6-N7-H30 123°; C5-C10-C11-O12 -180°; C10-C11-O12-C13 -179° | 2.96 |